Conformers (computed, isolated molecules, atoms numbered as in the SMILES, hydrogens last, from a machine-learned potential, ±0.004 eV):

CC[C@H]1CCC[C@H](S)[C@]1(C#N)[N+](=O)[O-]

conformer: shape, relative energy (eV)
1: C1-C2-C3-C4 73°; C6-C7-S8-H28 162°; C7-C9-N12-O13 -106°; C2 on C3 equatorial; S8 on C7 axial; C10 on C9 axial; N12 on C9 equatorial, 0.000
2: C1-C2-C3-C4 71°; C6-C7-S8-H28 70°; C7-C9-N12-O13 -103°; C2 on C3 equatorial; S8 on C7 axial; C10 on C9 axial; N12 on C9 equatorial, 0.083
3: C1-C2-C3-C4 180°; C6-C7-S8-H28 165°; C7-C9-N12-O13 -94°; C2 on C3 equatorial; S8 on C7 axial; C10 on C9 axial; N12 on C9 equatorial, 0.084
4: C1-C2-C3-C4 59°; C6-C7-S8-H28 -54°; C7-C9-N12-O13 166°; C2 on C3 axial; S8 on C7 equatorial; C10 on C9 equatorial; N12 on C9 axial, 0.113

CC[C@H]1CCC[C@H](S)[C@@]1(C#N)[N+](=O)[O-]

1: C1-C2-C3-C4 55°; C6-C7-S8-H28 -48°; C7-C9-N12-O13 26°; C2 on C3 axial; S8 on C7 equatorial; C10 on C9 axial; N12 on C9 equatorial, 0.000
2: C1-C2-C3-C4 58°; C6-C7-S8-H28 163°; C7-C9-N12-O13 22°; C2 on C3 axial; S8 on C7 equatorial; C10 on C9 axial; N12 on C9 equatorial, 0.013
3: C1-C2-C3-C4 142°; C6-C7-S8-H28 -50°; C7-C9-N12-O13 -154°; C2 on C3 axial; S8 on C7 equatorial; C10 on C9 axial; N12 on C9 equatorial, 0.035
4: C1-C2-C3-C4 143°; C6-C7-S8-H28 163°; C7-C9-N12-O13 -158°; C2 on C3 axial; S8 on C7 equatorial; C10 on C9 axial; N12 on C9 equatorial, 0.055

CC[C@H]1CCC[C@@H](S)[C@]1(C#N)[N+](=O)[O-]

1: C1-C2-C3-C4 65°; C6-C7-S8-H28 56°; C7-C9-N12-O13 -55°; C2 on C3 equatorial; S8 on C7 equatorial; C10 on C9 axial; N12 on C9 equatorial, 0.000
2: C1-C2-C3-C4 64°; C6-C7-S8-H28 -163°; C7-C9-N12-O13 -52°; C2 on C3 equatorial; S8 on C7 equatorial; C10 on C9 axial; N12 on C9 equatorial, 0.035
3: C1-C2-C3-C4 157°; C6-C7-S8-H28 56°; C7-C9-N12-O13 125°; C2 on C3 equatorial; S8 on C7 equatorial; C10 on C9 axial; N12 on C9 equatorial, 0.052
4: C1-C2-C3-C4 -61°; C6-C7-S8-H28 55°; C7-C9-N12-O13 -51°; C2 on C3 equatorial; S8 on C7 equatorial; C10 on C9 axial; N12 on C9 equatorial, 0.065

CC[C@H]1CCC[C@@H](S)[C@@]1(C#N)[N+](=O)[O-]

1: C1-C2-C3-C4 65°; C6-C7-S8-H28 -167°; C7-C9-N12-O13 -125°; C2 on C3 equatorial; S8 on C7 equatorial; C10 on C9 equatorial; N12 on C9 axial, 0.000
2: C1-C2-C3-C4 66°; C6-C7-S8-H28 52°; C7-C9-N12-O13 -133°; C2 on C3 equatorial; S8 on C7 equatorial; C10 on C9 equatorial; N12 on C9 axial, 0.002
3: C1-C2-C3-C4 170°; C6-C7-S8-H28 50°; C7-C9-N12-O13 -133°; C2 on C3 equatorial; S8 on C7 equatorial; C10 on C9 equatorial; N12 on C9 axial, 0.051
4: C1-C2-C3-C4 -46°; C6-C7-S8-H28 -165°; C7-C9-N12-O13 -129°; C2 on C3 equatorial; S8 on C7 equatorial; C10 on C9 equatorial; N12 on C9 axial, 0.072
5: C1-C2-C3-C4 -43°; C6-C7-S8-H28 51°; C7-C9-N12-O13 48°; C2 on C3 equatorial; S8 on C7 equatorial; C10 on C9 equatorial; N12 on C9 axial, 0.073

CC[C@H]1CCC[C@]1(/C=N/[C@@H]1CCC[C@@H](S(C)(=O)=O)CS1)C(F)(F)F

1: C1-C2-C3-C4 64°; C6-C7-C8-N9 18°; C8-N9-C10-C11 -132°; C13-C14-S15-C16 -63°; C6-C7-C21-F22 179°, 0.000
2: C1-C2-C3-C4 64°; C6-C7-C8-N9 18°; C8-N9-C10-C11 -132°; C13-C14-S15-C16 -61°; C6-C7-C21-F22 59°, 0.000
3: C1-C2-C3-C4 65°; C6-C7-C8-N9 0°; C8-N9-C10-C11 123°; C13-C14-S15-C16 62°; C6-C7-C21-F22 58°, 0.009
4: C1-C2-C3-C4 -55°; C6-C7-C8-N9 9°; C8-N9-C10-C11 -116°; C13-C14-S15-C16 68°; C6-C7-C21-F22 -175°, 0.011

CC[C@H]1CCC[C@]1(/C=N\[C@H]1CCC[C@H](S(C)(=O)=O)CS1)C(F)(F)F

1: C1-C2-C3-C4 64°; C6-C7-C8-N9 37°; C8-N9-C10-C11 132°; C13-C14-S15-C16 165°; C6-C7-C21-F22 -54°, 0.000
2: C1-C2-C3-C4 75°; C6-C7-C8-N9 41°; C8-N9-C10-C11 133°; C13-C14-S15-C16 68°; C6-C7-C21-F22 -57°, 0.054
3: C1-C2-C3-C4 77°; C6-C7-C8-N9 167°; C8-N9-C10-C11 115°; C13-C14-S15-C16 -59°; C6-C7-C21-F22 -168°, 0.096